**Isomers of C6H12O2, calculated (gas phase, 298.15 K, machine-learned potential, ±0.8 kJ/mol)**

isomer: relative enthalpy (kJ/mol)
- C=CC[C@@H](O)[C@@H](C)O: 0
- C=CC[C@@H](O)[C@H](C)O: 4